Computed bond dissociation enthalpy by substituent (gas phase, 298.15 K, ±0.02 eV)

| substituent | molecule | product | bond dissociation enthalpy (eV) |
| --- | --- | --- | --- |
| nitro | NCC#CC[N+](=O)[O-] | N[CH]C#CC[N+](=O)[O-] + [H] | 3.491 |
| methylthio | CSCC#CCN | CSCC#C[CH]N + [H] | 3.523 |
| dimethylamino | CN(C)CC#CCN | CN(C)CC#C[CH]N + [H] | 3.530 |
| benzyl | NCC#CCCc1ccccc1 | N[CH]C#CCCc1ccccc1 + [H] | 3.549 |
| vinyl | C=CCC#CCN | C=CCC#C[CH]N + [H] | 3.550 |
| ethynyl | C#CCC#CCN | C#CCC#C[CH]N + [H] | 3.554 |
| carboxy | NCC#CCC(=O)O | N[CH]C#CCC(=O)O + [H] | 3.558 |
| methoxycarbonyl | COC(=O)CC#CCN | COC(=O)CC#C[CH]N + [H] | 3.561 |

| substituent | molecule | product | bond dissociation enthalpy (eV) |
| --- | --- | --- | --- |
| tert-butyl | CC(C)(C)c1ccccc1C(F)(F)F | CC(C)(C)c1ccc[c]c1C(F)(F)F + [H] | 4.870 |
| hydroxy | Oc1ccccc1C(F)(F)F | Oc1ccc[c]c1C(F)(F)F + [H] | 4.898 |
| isopropyl | CC(C)c1ccccc1C(F)(F)F | CC(C)c1ccc[c]c1C(F)(F)F + [H] | 4.922 |
| mercapto | FC(F)(F)c1ccccc1S | FC(F)(F)c1[c]cccc1S + [H] | 4.926 |
| cyclopropyl | FC(F)(F)c1ccccc1C1CC1 | FC(F)(F)c1[c]cccc1C1CC1 + [H] | 4.926 |
| aminomethyl | NCc1ccccc1C(F)(F)F | NCc1ccc[c]c1C(F)(F)F + [H] | 4.928 |
| formyl | O=Cc1ccccc1C(F)(F)F | O=Cc1ccc[c]c1C(F)(F)F + [H] | 4.953 |
| fluoro | Fc1ccccc1C(F)(F)F | Fc1ccc[c]c1C(F)(F)F + [H] | 4.963 |

| substituent | molecule | product | bond dissociation enthalpy (eV) |
| --- | --- | --- | --- |
| dihydroxyboryl | CP(C)C1=CC(B(O)O)C1 | CP(C)C1=CC(B(O)O)[CH]1 + [H] | 3.964 |
| silyl | CP(C)C1=CC([SiH3])C1 | CP(C)C1=CC([SiH3])[CH]1 + [H] | 3.973 |
| dimethylphosphino | CP(C)C1=CC(P(C)C)C1 | CP(C)C1=CC(P(C)C)[CH]1 + [H] | 3.984 |
| formyl | CP(C)C1=CC(C=O)C1 | CP(C)C1=CC(C=O)[CH]1 + [H] | 3.985 |
| 4-chlorophenyl | CP(C)C1=CC(c2ccc(Cl)cc2)C1 | CP(C)C1=CC(c2ccc(Cl)cc2)[CH]1 + [H] | 3.993 |
| H | CP(C)C1=CCC1 | CP(C)C1=CC[CH]1 + [H] | 3.998 |
| methylsulfonyl | CP(C)C1=CC(S(C)(=O)=O)C1 | CP(C)C1=CC(S(C)(=O)=O)[CH]1 + [H] | 3.999 |
| isopropenyl | C=C(C)C1C=C(P(C)C)C1 | C=C(C)C1[CH]C(P(C)C)=C1 + [H] | 4.001 |